## Conformers, calculated (gas phase, atoms numbered as in the SMILES, hydrogens last, ±0.1 kcal/mol)

### CP(C)[C@@H]1COCN1

| conformer | shape | relative energy (kcal/mol) |
| --- | --- | --- |
| 1 | C1-P2-C4-C5 -167° | 0.00 |
| 2 | C1-P2-C4-C5 -171° | 0.36 |
| 3 | C1-P2-C4-C5 77° | 0.49 |
| 4 | C1-P2-C4-C5 78° | 0.95 |
| 5 | C1-P2-C4-C5 41° | 2.35 |

### CC(=O)[C@@](C)(c1cncs1)[C@@H]1NC[C@@](N)(OCC(N)=O)[C@@H](N)O1

| conformer | shape | relative energy (kcal/mol) |
| --- | --- | --- |
| 1 | C1-C2-C4-C5 82°; C2-C4-C6-C7 28°; C2-C4-C11-N12 -63°; C13-C14-N15-H36 36°; C13-C14-O16-C17 -179°; C4 on C11 equatorial; N15 on C14 axial; O16 on C14 equatorial; N22 on C21 axial | 0.00 |
| 2 | C1-C2-C4-C5 82°; C2-C4-C6-C7 27°; C2-C4-C11-N12 -64°; C13-C14-N15-H36 -82°; C13-C14-O16-C17 -167°; C4 on C11 equatorial; N15 on C14 axial; O16 on C14 equatorial; N22 on C21 axial | 0.71 |
| 3 | C1-C2-C4-C5 171°; C2-C4-C6-C7 -33°; C2-C4-C11-N12 175°; C13-C14-N15-H36 71°; C13-C14-O16-C17 177°; C4 on C11 equatorial; N15 on C14 axial; O16 on C14 equatorial; N22 on C21 axial | 0.92 |
| 4 | C1-C2-C4-C5 174°; C2-C4-C6-C7 124°; C2-C4-C11-N12 174°; C13-C14-N15-H36 58°; C13-C14-O16-C17 -57°; C4 on C11 equatorial; N15 on C14 axial; O16 on C14 equatorial; N22 on C21 axial | 1.20 |
| 5 | C1-C2-C4-C5 174°; C2-C4-C6-C7 122°; C2-C4-C11-N12 175°; C13-C14-N15-H36 -84°; C13-C14-O16-C17 -173°; C4 on C11 equatorial; N15 on C14 axial; O16 on C14 equatorial; N22 on C21 axial; hydrogen bond N22-H···O20 2.09 Å | 1.45 |

### CC(=O)[C@@](C)(c1cncs1)[C@@H]1NC[C@](N)(OCC(N)=O)[C@@H](N)O1

| conformer | shape | relative energy (kcal/mol) |
| --- | --- | --- |
| 1 | C1-C2-C4-C5 68°; C2-C4-C6-C7 -162°; C2-C4-C11-N12 -51°; C13-C14-N15-H36 -53°; C13-C14-O16-C17 -118°; C4 on C11 equatorial; N15 on C14 equatorial; O16 on C14 axial; N22 on C21 axial; hydrogen bond N22-H···N15 2.24 Å | 0.00 |
| 2 | C1-C2-C4-C5 -132°; C2-C4-C6-C7 -99°; C2-C4-C11-N12 70°; C13-C14-N15-H36 72°; C13-C14-O16-C17 78°; C4 on C11 equatorial; N15 on C14 equatorial; O16 on C14 axial; N22 on C21 axial; hydrogen bond N12-H···O3 2.16 Å; hydrogen bond N15-H···O20 2.17 Å | 3.36 |
| 3 | C1-C2-C4-C5 81°; C2-C4-C6-C7 34°; C2-C4-C11-N12 -64°; C13-C14-N15-H36 -53°; C13-C14-O16-C17 -61°; C4 on C11 equatorial; N15 on C14 equatorial; O16 on C14 axial; N22 on C21 axial | 4.07 |
| 4 | C1-C2-C4-C5 172°; C2-C4-C6-C7 127°; C2-C4-C11-N12 173°; C13-C14-N15-H36 170°; C13-C14-O16-C17 167° | 6.86 |
| 5 | C1-C2-C4-C5 -32°; C2-C4-C6-C7 35°; C2-C4-C11-N12 -176°; C13-C14-N15-H36 74°; C13-C14-O16-C17 180° | 7.27 |

### C=C(C)[C@@](N)(O)CCC(C)=O

| conformer | shape | relative energy (kcal/mol) |
| --- | --- | --- |
| 1 | C1-C2-C4-N5 107°; C2-C4-N5-H17 60°; C2-C4-O6-H19 159°; C2-C4-C7-C8 -70°; C4-C7-C8-C9 -87°; hydrogen bond O6-H···O11 1.99 Å | 0.00 |
| 2 | C1-C2-C4-N5 12°; C2-C4-N5-H17 171°; C2-C4-O6-H19 -78°; C2-C4-C7-C8 167°; C4-C7-C8-C9 52°; hydrogen bond N5-H···O11 2.30 Å | 0.22 |
| 3 | C1-C2-C4-N5 -135°; C2-C4-N5-H17 -174°; C2-C4-O6-H19 179°; C2-C4-C7-C8 -59°; C4-C7-C8-C9 88° | 0.22 |
| 4 | C1-C2-C4-N5 15°; C2-C4-N5-H17 62°; C2-C4-O6-H19 169°; C2-C4-C7-C8 59°; C4-C7-C8-C9 174° | 0.27 |
| 5 | C1-C2-C4-N5 -130°; C2-C4-N5-H17 174°; C2-C4-O6-H19 -156°; C2-C4-C7-C8 167°; C4-C7-C8-C9 58°; hydrogen bond O6-H···O11 2.19 Å | 0.57 |

### C=C(C)[C@@H](Br)CS(C)(=O)=O

| conformer | shape | relative energy (kcal/mol) |
| --- | --- | --- |
| 1 | C1-C2-C4-Br5 115°; C2-C4-C6-S7 73°; C4-C6-S7-C8 -79° | 0.00 |
| 2 | C1-C2-C4-Br5 110°; C2-C4-C6-S7 65°; C4-C6-S7-C8 165° | 0.34 |
| 3 | C1-C2-C4-Br5 112°; C2-C4-C6-S7 156°; C4-C6-S7-C8 81° | 0.38 |
| 4 | C1-C2-C4-Br5 109°; C2-C4-C6-S7 60°; C4-C6-S7-C8 50° | 0.94 |
| 5 | C1-C2-C4-Br5 -109°; C2-C4-C6-S7 71°; C4-C6-S7-C8 149° | 1.94 |